# Calculated isomers (gas phase, 298.15 K)

## C12H16O3 (±1 kJ/mol)

| isomer | ΔH relative to the lowest isomer listed (kJ/mol) |
| --- | --- |
| COC[C@H](O)/C=C/c1ccc(OC)cc1 | 0 |
| COC[C@H](O)/C=C\c1ccc(OC)cc1 | 8 |

## C11H16O2 (±1 kJ/mol)

| isomer | ΔH relative to the lowest isomer listed (kJ/mol) |
| --- | --- |
| C=CCC(=C)CO/C=C\CC(C)=O | 0 |
| C=CCC(=C)CO/C=C/CC(C)=O | 2 |

## C8H12N2OSi (±2 kJ/mol)

| isomer | ΔH relative to the lowest isomer listed (kJ/mol) |
| --- | --- |
| CC(=O)N[SiH2]Cc1ccncc1 | 0 |
| C[Si](C)(C)c1cc(CC#N)on1 | 182 |
| Nc1ccc(C[C@H]([SiH3])N=O)cc1 | 360 |
| C[Si](C)(CC=O)c1ccnnc1 | 175 |
| Nc1ccc([C@H](C[SiH3])N=O)cc1 | 353 |
| O=C(Cc1ccncc1)NC[SiH3] | 141 |
| O=C(N[SiH3])NCc1ccccc1 | 15 |
| C[Si](C)(C)c1coc(C#CN)n1 | 236 |
| C[Si](C)(C)c1ccnnc1C=O | 158 |

## C13H19N5O4 (±4 kJ/mol)

| isomer | ΔH relative to the lowest isomer listed (kJ/mol) |
| --- | --- |
| CC(=O)N[C@]12CC[C@H]3CCO[C@@H]3[C@H]1[C@@H](Oc1nnn[nH]1)CO2 | 0 |
| C[C@H]1C[C@]2(/C=N/O)[C@H](OCc3ncn[nH]3)C[C@@H]2[C@H](C(=O)O)N1 | 81 |

## C14H16N6O2 (±1.3 kJ/mol)

| isomer | ΔH relative to the lowest isomer listed (kJ/mol) |
| --- | --- |
| C=C/C(=C\n1cnnc1)c1cnnc([C@H](CO)NC(C)=O)c1 | 0 |
| C=C/C(=C/n1cnnc1)c1cnnc([C@H](CO)NC(C)=O)c1 | 0 |

## C15H14N4O3S (±1.4 kJ/mol)

| isomer | ΔH relative to the lowest isomer listed (kJ/mol) |
| --- | --- |
| O=C(c1cncnc1)c1ccncc1C[C@H]1CSC[C@H]1[N+](=O)[O-] | 6 |
| O=C(c1cncnc1)c1ccncc1C[C@H]1CSC[C@@H]1[N+](=O)[O-] | 0 |

## C5H7ClO2 (±0.8 kJ/mol)

| isomer | ΔH relative to the lowest isomer listed (kJ/mol) |
| --- | --- |
| CC(=O)[C@H](O)/C=C/Cl | 3 |
| CC(=O)[C@H](O)/C=C\Cl | 0 |

## C12H23N5OS2 (±1.3 kJ/mol)

| isomer | ΔH relative to the lowest isomer listed (kJ/mol) |
| --- | --- |
| CCN[C@]1(CCO)C[C@@H](N)CS[C@@H]1N(C)c1ncns1 | 3 |
| CCN[C@]1(CCO)C[C@@H](N)CS[C@H]1N(C)c1ncns1 | 0 |
| CCN[C@]1(CCO)C[C@H](N)CS[C@H]1N(C)c1ncns1 | 9 |
| CCN[C@]1(CCO)C[C@H](N)CS[C@@H]1N(C)c1ncns1 | 10 |